**Proton affinities, computed (isolated molecules, 298.15 K, ±0.5 kcal/mol)**

CSC1CC(Br)C(=O)O1:

| ion formed | atom | proton affinity (kcal/mol) |
| --- | --- | --- |
| CSC1CC(Br)C(=[OH+])O1 | O | 199.4 |
| C[SH+]C1CC(Br)C(=O)O1 | S | 189.5 |
| CSC1CC(Br)C(=O)[OH+]1 | O | 178.9 |

CSC1CC(C(=O)O)C(=O)O1:

| ion formed | atom | proton affinity (kcal/mol) |
| --- | --- | --- |
| CSC1CC(C(=O)O)C(=[OH+])O1 | O | 203.6 |
| C[SH+]C1CC(C(=O)O)C(=O)O1 | S | 190.9 |
| CSC1CC(C(=O)O)C(=O)[OH+]1 | O | 177.2 |